# Bond lengths and angles (calculated, isolated molecules, atoms numbered as in the SMILES, hydrogens last)

## CCO[C@]1([C@H](C)[C@@H]2[C@H]3CCC[C@H]32)C[C@H](C(C)(C)CBr)NC[C@@H]1C#N

bond	length (Å)
C1-C2	1.510
C2-O3	1.419
O3-C4	1.424
C4-C5	1.557
C5-C6	1.533
C5-C7	1.514
C7-C8	1.506
C8-C9	1.514
C9-C10	1.538
C10-C11	1.538
C11-C12	1.515
C4-C13	1.535
C13-C14	1.534
C14-C15	1.546
C15-C16	1.529
C15-C17	1.535
C15-C18	1.526
C18-Br19	1.954
C14-N20	1.464
N20-C21	1.447
C21-C22	1.543
C22-C23	1.466
C23#N24	1.157
C22-C4	1.547
C12-C7	1.504
C12-C8	1.508

angle	value (degrees)
C1-C2-O3	106.9
C2-O3-C4	119.5
O3-C4-C5	112.5
O3-C4-C13	102.4
O3-C4-C22	110.5
C5-C4-C13	111.4
C5-C4-C22	111.5
C13-C4-C22	108.2
C4-C5-C6	115.3
C4-C5-C7	110.4
C6-C5-C7	110.5
C5-C7-C8	120.3
C5-C7-C12	118.5
C8-C7-C12	60.1

## Cc1ccc([SiH3])o1

bond	length (Å)
C1-C2	1.482
C2:C3	1.358
C3:C4	1.429
C4:C5	1.363
C5-Si6	1.849
C5:O7	1.379
O7:C2	1.359

angle	value (degrees)
C1-C2-C3	133.3
C1-C2-O7	116.6
C3-C2-O7	110.1
C2-C3-C4	106.3
C3-C4-C5	107.1
C4-C5-Si6	132.4
C4-C5-O7	108.7
Si6-C5-O7	118.9
C5-O7-C2	107.7

## CNCOc1coc(C(=O)O)n1

bond	length (Å)
C1-N2	1.454
N2-C3	1.410
C3-O4	1.463
O4-C5	1.333
C5:C6	1.363
C6:O7	1.364
O7:C8	1.338
C8-C9	1.476
C9=O10	1.201
C9-O11	1.340
C8:N12	1.301
N12:C5	1.375

angle	value (degrees)
C1-N2-C3	115.2
N2-C3-O4	115.5
C3-O4-C5	115.3
O4-C5-C6	126.8
O4-C5-N12	123.9
C6-C5-N12	109.3
C5-C6-O7	107.3
C6-O7-C8	104.7
O7-C8-C9	116.9
O7-C8-N12	114.8
C9-C8-N12	128.3
C8-C9-O10	123.9
C8-C9-O11	111.5
O10-C9-O11	124.7

## CC(C)[C@H]1CC[C@H](O[C@@H](c2ccno2)C(C)(C)C)C1

bond	length (Å)
C1-C2	1.525
C2-C3	1.525
C2-C4	1.525
C4-C5	1.540
C5-C6	1.546
C6-C7	1.526
C7-O8	1.431
O8-C9	1.414
C9-C10	1.499
C10:C11	1.357
C11:C12	1.418
C12:N13	1.308
N13:O14	1.395
C9-C15	1.543
C15-C16	1.527
C15-C17	1.526
C15-C18	1.527
C7-C19	1.524
C19-C4	1.529
O14:C10	1.346

angle	value (degrees)
C1-C2-C3	110.1
C1-C2-C4	111.3
C3-C2-C4	111.0
C2-C4-C5	114.4
C2-C4-C19	114.7
C5-C4-C19	102.9
C4-C5-C6	106.2
C5-C6-C7	106.1
C6-C7-O8	106.8
C6-C7-C19	103.8
O8-C7-C19	112.4
C7-O8-C9	114.2
O8-C9-C10	110.0
O8-C9-C15	109.1